Conformers of C#CC/C=C\C(=O)OCS, calculated (isolated molecules, atoms numbered as in the SMILES, hydrogens last, ±0.004 eV):

| conformer | shape | relative energy (eV) |
| --- | --- | --- |
| 1 | C2-C3-C4-C5 -142°; C4-C5-C6-O7 -6°; C5-C6-O8-C9 179°; C6-O8-C9-S10 -77°; O8-C9-S10-H18 79° | 0.000 |
| 2 | C2-C3-C4-C5 135°; C4-C5-C6-O7 7°; C5-C6-O8-C9 -179°; C6-O8-C9-S10 78°; O8-C9-S10-H18 -79° | 0.001 |
| 3 | C2-C3-C4-C5 133°; C4-C5-C6-O7 4°; C5-C6-O8-C9 178°; C6-O8-C9-S10 -78°; O8-C9-S10-H18 79° | 0.003 |
| 4 | C2-C3-C4-C5 145°; C4-C5-C6-O7 7°; C5-C6-O8-C9 180°; C6-O8-C9-S10 174°; O8-C9-S10-H18 74° | 0.097 |
| 5 | C2-C3-C4-C5 -136°; C4-C5-C6-O7 -8°; C5-C6-O8-C9 -180°; C6-O8-C9-S10 174°; O8-C9-S10-H18 74° | 0.100 |